Conformers (computed, isolated molecules, atoms numbered as in the SMILES, hydrogens last, ±0.004 eV)

COC(=O)/C=C/C=C\C=C/C1CC1

conformer	shape	ΔE (eV)
1	C1-O2-C3-O4 1°; O2-C3-C5-C6 178°; C5-C6-C7-C8 -174°; C7-C8-C9-C10 49°; C9-C10-C11-C12 -135°	0.000
2	C1-O2-C3-O4 0°; O2-C3-C5-C6 180°; C5-C6-C7-C8 179°; C7-C8-C9-C10 179°; C9-C10-C11-C12 147°	0.015
3	C1-O2-C3-O4 0°; O2-C3-C5-C6 -1°; C5-C6-C7-C8 179°; C7-C8-C9-C10 -178°; C9-C10-C11-C12 -131°	0.042
4	C1-O2-C3-O4 0°; O2-C3-C5-C6 0°; C5-C6-C7-C8 -180°; C7-C8-C9-C10 -180°; C9-C10-C11-C12 -77°	0.044

COC(=O)/C=C/C=C\C=C\C1CC1

conformer	shape	ΔE (eV)
1	C1-O2-C3-O4 0°; O2-C3-C5-C6 -179°; C5-C6-C7-C8 -179°; C7-C8-C9-C10 180°; C9-C10-C11-C12 -87°	0.000
2	C1-O2-C3-O4 0°; O2-C3-C5-C6 -180°; C5-C6-C7-C8 -180°; C7-C8-C9-C10 180°; C9-C10-C11-C12 -35°	0.007
3	C1-O2-C3-O4 0°; O2-C3-C5-C6 1°; C5-C6-C7-C8 -180°; C7-C8-C9-C10 -180°; C9-C10-C11-C12 -87°	0.031
4	C1-O2-C3-O4 0°; O2-C3-C5-C6 -179°; C5-C6-C7-C8 171°; C7-C8-C9-C10 -38°; C9-C10-C11-C12 147°	0.069
5	C1-O2-C3-O4 0°; O2-C3-C5-C6 179°; C5-C6-C7-C8 -37°; C7-C8-C9-C10 175°; C9-C10-C11-C12 -34°	0.156

COC(=O)/C=C/C=C/C=C/C1CCC1

conformer	shape	ΔE (eV)
1	C1-O2-C3-O4 0°; O2-C3-C5-C6 -179°; C5-C6-C7-C8 -180°; C7-C8-C9-C10 179°; C9-C10-C11-C12 -129°	0.000
2	C1-O2-C3-O4 0°; O2-C3-C5-C6 -1°; C5-C6-C7-C8 179°; C7-C8-C9-C10 179°; C9-C10-C11-C12 -128°	0.028
3	C1-O2-C3-O4 0°; O2-C3-C5-C6 179°; C5-C6-C7-C8 179°; C7-C8-C9-C10 179°; C9-C10-C11-C12 -132°	0.044
4	C1-O2-C3-O4 0°; O2-C3-C5-C6 0°; C5-C6-C7-C8 -179°; C7-C8-C9-C10 -180°; C9-C10-C11-C12 -130°	0.072
5	C1-O2-C3-O4 0°; O2-C3-C5-C6 -1°; C5-C6-C7-C8 179°; C7-C8-C9-C10 179°; C9-C10-C11-C12 103°	0.094

COC(=O)/C=C/C=C/C=C\C1CCC1

conformer	shape	ΔE (eV)
1	C1-O2-C3-O4 0°; O2-C3-C5-C6 179°; C5-C6-C7-C8 179°; C7-C8-C9-C10 179°; C9-C10-C11-C12 -127°	0.000
2	C1-O2-C3-O4 0°; O2-C3-C5-C6 -1°; C5-C6-C7-C8 179°; C7-C8-C9-C10 179°; C9-C10-C11-C12 -127°	0.029
3	C1-O2-C3-O4 0°; O2-C3-C5-C6 -180°; C5-C6-C7-C8 180°; C7-C8-C9-C10 179°; C9-C10-C11-C12 180°	0.081
4	C1-O2-C3-O4 0°; O2-C3-C5-C6 0°; C5-C6-C7-C8 -179°; C7-C8-C9-C10 179°; C9-C10-C11-C12 -179°	0.109
5	C1-O2-C3-O4 1°; O2-C3-C5-C6 178°; C5-C6-C7-C8 9°; C7-C8-C9-C10 179°; C9-C10-C11-C12 -129°	0.142